## Geometry, computed (gas phase, Å, at the energy minimum)

### CSc1cccc(NCC(F)(F)F)c1, C9H10F3NS

Rotational constants (GHz): 1.096, 0.314, 0.264

24
CSc1cccc(NCC(F)(F)F)c1
C -0.7996 1.1832 3.9857
S -1.5331 0.5552 2.4733
C -0.1271 0.2056 1.4764
C 1.1882 0.3951 1.8864
C 2.2185 0.0901 0.9984
C 1.9541 -0.4016 -0.2653
C 0.6291 -0.5988 -0.6792
N 0.4128 -1.1587 -1.9383
C -0.8629 -1.1786 -2.5866
C -1.2378 0.1226 -3.2696
F -0.3233 0.4604 -4.1891
F -2.4124 -0.0017 -3.8984
F -1.3389 1.1431 -2.4187
C -0.4050 -0.2839 0.1953
H -0.2181 2.0827 3.7972
H -1.6356 1.4309 4.6351
H -0.1842 0.4293 4.4709
H 1.4218 0.7757 2.8678
H 3.2443 0.2387 1.3055
H 2.7650 -0.6436 -0.9398
H 1.1974 -1.0818 -2.5618
H -0.8636 -1.9422 -3.3632
H -1.6513 -1.4295 -1.8812
H -1.4385 -0.3921 -0.1009

### CC[C@@H](N)CC(C)=O, C6H13NO

Rotational constants (GHz): 4.760, 0.987, 0.891

21
CC[C@@H](N)CC(C)=O
C -1.7763 2.0980 1.2969
C -1.2732 1.2981 0.1030
C -0.1365 0.3450 0.4460
N -0.5948 -0.6609 1.4033
C 0.3444 -0.3661 -0.8066
C 1.5588 -1.2436 -0.6014
C 2.0268 -2.0266 -1.8005
O 2.1300 -1.3168 0.4665
H -2.2597 1.4593 2.0355
H -2.5097 2.8406 0.9875
H -0.9552 2.6226 1.7871
H -2.0929 0.7207 -0.3311
H -0.9188 1.9864 -0.6677
H 0.7011 0.9366 0.8403
H -0.9679 -0.2094 2.2274
H 0.2042 -1.2008 1.7115
H -0.4618 -0.9862 -1.2096
H 0.5964 0.3603 -1.5856
H 2.1836 -1.3618 -2.6497
H 1.2562 -2.7417 -2.0896
H 2.9453 -2.5537 -1.5632

### N#C[C@@H]1NC[C@H](S(N)(=O)=O)[C@@H]2CCC[C@@H](C=O)[C@@H]21, C11H17N3O3S

Rotational constants (GHz): 0.575, 0.315, 0.269

35
N#C[C@@H]1NC[C@H](S(N)(=O)=O)[C@@H]2CCC[C@@H](C=O)[C@@H]21
N 1.0867 -3.0482 -1.3370
C 1.0346 -1.9026 -1.4930
C 1.0756 -0.4351 -1.7088
N 2.2524 0.1594 -1.0919
C 2.2121 0.0814 0.3670
C 1.0423 0.9370 0.8291
S 1.0254 1.0962 2.6029
N 2.3365 2.0577 2.8740
O -0.1539 1.8228 2.9545
O 1.3242 -0.1716 3.1932
C -0.3059 0.4383 0.2886
C -0.8502 -0.8342 0.9426
C -2.2020 -1.1885 0.3314
C -2.0856 -1.4260 -1.1685
C -1.4660 -0.2145 -1.8803
C -2.5094 0.8775 -1.9856
O -2.3342 2.0383 -1.7105
C -0.1808 0.3197 -1.2435
H 1.1562 -0.2951 -2.7882
H 3.0888 -0.2905 -1.4396
H 2.0989 -0.9419 0.7425
H 3.1464 0.4838 0.7536
H 1.2016 1.9563 0.4702
H 2.0586 2.9886 3.1511
H 2.9548 1.6246 3.5451
H -1.0348 1.2299 0.4768
H -0.1605 -1.6720 0.8262
H -0.9665 -0.6708 2.0129
H -2.6097 -2.0764 0.8138
H -2.9037 -0.3711 0.5267
H -1.4788 -2.3110 -1.3513
H -3.0679 -1.6250 -1.6039
H -1.2638 -0.5003 -2.9217
H -3.4932 0.5309 -2.3549
H -0.0280 1.3324 -1.6236

### CS[C@@H]1N[C@H]2CCCN[C@@H]2[C@@H](CCO)[C@@H]1CC(=O)c1ccccc1, C19H28N2O2S

Rotational constants (GHz): 0.297, 0.147, 0.121

52
CS[C@@H]1N[C@H]2CCCN[C@@H]2[C@@H](CCO)[C@@H]1CC(=O)c1ccccc1
C 0.8543 1.1030 4.1028
S 1.6440 0.6843 2.5338
C 0.1712 -0.0098 1.6464
N 0.1928 -1.4457 1.5043
C 1.3429 -1.8914 0.7393
C 1.3850 -3.4098 0.6882
C 2.5862 -3.8804 -0.1203
C 2.5859 -3.2142 -1.4899
N 2.4738 -1.7534 -1.4279
C 1.2900 -1.3171 -0.6774
C 1.1325 0.2138 -0.7093
C 0.8415 0.7561 -2.1186
C 1.9479 0.7115 -3.1713
O 2.0727 -0.5233 -3.8354
C -0.0093 0.6115 0.2554
C -0.2334 2.1274 0.3808
C -1.4982 2.4259 1.1524
O -1.4536 2.7805 2.3168
C -2.8192 2.2411 0.4741
C -3.9785 2.3828 1.2411
C -5.2274 2.2201 0.6612
C -5.3320 1.9167 -0.6943
C -4.1844 1.7759 -1.4653
C -2.9312 1.9351 -0.8837
H 0.0850 1.8549 3.9461
H 0.4348 0.2165 4.5742
H 1.6331 1.5051 4.7465
H -0.6774 0.2618 2.2736
H 0.2059 -1.8821 2.4185
H 2.2791 -1.5320 1.2001
H 0.4574 -3.7656 0.2318
H 1.4205 -3.8114 1.7036
H 2.5766 -4.9655 -0.2331
H 3.5082 -3.6188 0.4062
H 1.7367 -3.5748 -2.0757
H 3.4897 -3.4611 -2.0461
H 3.3003 -1.3744 -0.9760
H 0.4171 -1.7515 -1.1802
H 2.0643 0.6658 -0.3404
H -0.0350 0.2418 -2.5269
H 0.5725 1.8084 -2.0239
H 2.8993 1.0145 -2.7138
H 1.7149 1.4468 -3.9411
H 2.3064 -1.1485 -3.1238
H -0.9248 0.1534 -0.1359
H 0.5979 2.5768 0.9213
H -0.3061 2.5935 -0.5981
H -3.8743 2.6225 2.2895
H -6.1194 2.3299 1.2614
H -6.3053 1.7916 -1.1474
H -4.2628 1.5416 -2.5172
H -2.0484 1.8201 -1.4966

### O/N=C/c1[nH]cc(C(F)F)c1CO[C@@H]1C[C@H]2OCC[C@@H]2O1, C13H16F2N2O4

Rotational constants (GHz): 0.398, 0.188, 0.138

37
O/N=C/c1[nH]cc(C(F)F)c1CO[C@@H]1C[C@H]2OCC[C@@H]2O1
O -0.2930 -1.6458 4.2888
N 0.9051 -1.2802 3.6677
C 0.6825 -0.4679 2.7042
C 1.7996 0.0112 1.9236
N 3.0760 -0.4362 2.1367
C 3.9272 0.1396 1.2433
C 3.1894 0.9771 0.4424
C 3.7068 1.8065 -0.6717
F 5.0317 1.5678 -0.8607
F 3.5814 3.1365 -0.3810
C 1.8336 0.9070 0.8708
C 0.6772 1.6357 0.2725
O 0.2909 1.1071 -1.0022
C -0.1543 -0.2129 -0.9413
C -0.6589 -0.6084 -2.3492
C -2.1147 -0.2609 -2.1612
O -3.1672 -0.8159 -2.9117
C -4.3139 -0.7137 -2.0240
C -3.7916 -0.4391 -0.5774
C -2.3464 -0.8165 -0.7894
O -1.2702 -0.3118 -0.0229
H 0.0015 -2.2376 4.9845
H -0.3234 -0.1557 2.4430
H 3.3155 -1.0988 2.8521
H 4.9792 -0.0791 1.2355
H 3.1935 1.6411 -1.6178
H 0.9403 2.6713 0.0724
H -0.1803 1.6195 0.9444
H 0.6366 -0.8600 -0.5565
H -0.5344 -1.6774 -2.5191
H -0.1256 -0.0440 -3.1076
H -2.2099 0.8321 -2.1191
H -4.9620 0.0912 -2.3695
H -4.8535 -1.6554 -2.0923
H -4.3199 -1.0329 0.1636
H -3.8764 0.6160 -0.3221
H -2.2720 -1.9094 -0.8487

### O/N=C\c1[nH]cc(C(F)F)c1CO[C@@H]1C[C@@H]2OCC[C@@H]2O1, C13H16F2N2O4

Rotational constants (GHz): 0.391, 0.282, 0.223

37
O/N=C\c1[nH]cc(C(F)F)c1CO[C@@H]1C[C@@H]2OCC[C@@H]2O1
O -3.2331 -1.8587 -2.8473
N -3.7657 -0.9714 -1.8863
C -2.8780 -0.1531 -1.4497
C -1.4788 -0.0269 -1.7701
N -0.7877 -0.8631 -2.6165
C 0.5218 -0.5127 -2.6467
C 0.6930 0.5714 -1.8143
C 1.9794 1.2500 -1.5170
F 2.9911 0.6335 -2.1945
F 1.9472 2.5460 -1.9506
C -0.5699 0.8861 -1.2543
C -0.8129 1.9906 -0.2782
O 0.1102 1.9181 0.8036
C -0.4102 1.3310 1.9666
C 0.7326 1.1680 2.9540
C 1.2478 -0.2228 2.6466
O 2.1762 -0.1968 1.5732
C 2.0503 -1.4509 0.9134
C 0.5509 -1.7551 0.9032
C 0.0232 -0.9693 2.1079
O -0.9344 0.0390 1.7551
H -3.9953 -2.3985 -3.0648
H -3.2708 0.5312 -0.7103
H -1.2298 -1.6095 -3.1212
H 1.2386 -1.0445 -3.2458
H 2.2304 1.2637 -0.4589
H -1.8393 1.9719 0.0942
H -0.6401 2.9543 -0.7566
H -1.2441 1.9389 2.3279
H 1.4933 1.9321 2.8244
H 0.3478 1.2031 3.9725
H 1.6913 -0.7245 3.5119
H 2.6042 -2.2173 1.4667
H 2.4856 -1.3491 -0.0780
H 0.3463 -2.8206 0.9848
H 0.0764 -1.3754 0.0019
H -0.4475 -1.6086 2.8533